Geometry and vibrations, computed (isolated molecules, Å, at the energy minimum)

**O[C@@H](c1n[nH]c2cc3c(cc12)CCC3)[C@@H]1CCOCN1, C15H19N3O2**

Frequencies (harmonic, cm-1): 29, 49, 63, 100, 120, 127, 167, 192, 203, 245, 270, 293, 314, 322, 328, 352, 364, 396, 420, 428, 438, 486, 496, 554, 576, 603, 616, 666, 672, 725, 749, 761, 794, 814, 829, 841, 853, 863, 877, 886, 905, 915, 931, 934, 996, 1012, 1025, 1051, 1067, 1084, 1096, 1113, 1125, 1147, 1149, 1162, 1181, 1184, 1199, 1216, 1227, 1252, 1257, 1274, 1283, 1304, 1306, 1314, 1317, 1331, 1339, 1345, 1352, 1368, 1390, 1403, 1406, 1420, 1429, 1471, 1480, 1482, 1485, 1491, 1502, 1505, 1509, 1516, 1536, 1547, 1618, 1681, 2980, 3006, 3025, 3028, 3030, 3043, 3046, 3054, 3098, 3100, 3100, 3110, 3116, 3129, 3186, 3187, 3487, 3696, 3780
Zero-point energy: 871.6 kJ/mol
Entropy at 298.15 K (vibrations below 60 cm^-1 counted as 60): 539.9 J/(mol K)
Rotational constants (GHz): 0.589, 0.214, 0.181

39
C15H19N3O2
O -3.129 2.187 -0.568
C -1.853 1.603 -0.742
C -1.434 0.859 0.490
N -2.359 0.428 1.328
N -1.705 -0.209 2.326
C -0.356 -0.190 2.152
C 0.685 -0.698 2.944
C 1.959 -0.470 2.476
C 2.209 0.234 1.269
C 1.186 0.726 0.495
C -0.130 0.505 0.949
C 3.697 0.316 1.032
C 4.280 0.055 2.430
C 3.267 -0.890 3.097
C -1.873 0.721 -1.996
C -2.860 -0.437 -1.923
C -2.747 -1.254 -3.201
O -1.411 -1.680 -3.423
C -0.541 -0.563 -3.500
N -0.523 0.251 -2.312
H -3.542 1.744 0.180
H -1.131 2.403 -0.924
H -2.231 -0.585 3.091
H 0.498 -1.226 3.869
H 1.372 1.262 -0.427
H 4.008 -0.468 0.337
H 4.009 1.271 0.611
H 5.288 -0.353 2.403
H 4.309 0.993 2.985
H 3.483 -1.929 2.832
H 3.265 -0.821 4.183
H -2.175 1.381 -2.815
H -2.623 -1.072 -1.066
H -3.879 -0.067 -1.803
H -3.083 -0.655 -4.057
H -3.354 -2.156 -3.156
H -0.844 0.073 -4.339
H 0.450 -0.967 -3.685
H -0.181 -0.321 -1.545

**CP(C)[C@@H]1[C@@H](N)NCN1CC(F)(F)C(C)(C)C, C11H24F2N3P**

Frequencies (harmonic, cm-1): 33, 44, 64, 65, 84, 117, 135, 149, 175, 189, 196, 203, 222, 243, 259, 268, 280, 283, 291, 305, 320, 338, 359, 361, 370, 406, 427, 440, 500, 511, 530, 609, 650, 687, 697, 709, 734, 791, 825, 843, 857, 865, 893, 906, 921, 956, 957, 963, 965, 971, 979, 1008, 1036, 1046, 1071, 1109, 1123, 1139, 1157, 1169, 1175, 1200, 1214, 1254, 1268, 1274, 1290, 1307, 1314, 1325, 1333, 1353, 1363, 1397, 1400, 1403, 1424, 1426, 1434, 1462, 1468, 1469, 1476, 1481, 1484, 1489, 1500, 1504, 1510, 1516, 1527, 1540, 1667, 2926, 2946, 2952, 3027, 3033, 3034, 3040, 3045, 3087, 3104, 3112, 3113, 3114, 3117, 3120, 3121, 3126, 3128, 3135, 3137, 3139, 3490, 3514, 3576
Zero-point energy: 934.2 kJ/mol
Entropy at 298.15 K (vibrations below 60 cm^-1 counted as 60): 599.6 J/(mol K)
Rotational constants (GHz): 0.674, 0.278, 0.242

41
C11H24F2N3P
C -3.202 0.092 2.531
P -2.113 0.519 1.118
C -1.119 1.873 1.858
C -0.909 -0.890 1.216
C -0.171 -1.137 2.552
N -0.683 -2.342 3.169
N 1.261 -1.181 2.206
C 1.291 -1.448 0.785
N 0.166 -0.683 0.234
C -0.240 -1.082 -1.097
C 0.703 -0.677 -2.218
F 0.112 -1.166 -3.357
F 1.872 -1.387 -2.091
C 1.037 0.804 -2.434
C -0.254 1.620 -2.423
C 1.985 1.314 -1.347
C 1.726 0.951 -3.792
H -3.900 0.912 2.695
H -2.644 -0.094 3.449
H -3.779 -0.800 2.291
H -1.717 2.785 1.847
H -0.812 1.676 2.885
H -0.236 2.041 1.242
H -1.483 -1.803 0.983
H -0.321 -0.326 3.264
H -0.139 -2.548 3.998
H -0.562 -3.129 2.542
H 1.659 -0.263 2.361
H 2.237 -1.154 0.340
H 1.144 -2.525 0.608
H -0.351 -2.175 -1.179
H -1.209 -0.635 -1.315
H -0.733 1.608 -1.444
H -0.964 1.243 -3.160
H -0.025 2.655 -2.675
H 1.540 1.221 -0.359
H 2.198 2.366 -1.537
H 2.929 0.771 -1.364
H 2.611 0.318 -3.854
H 2.039 1.987 -3.919
H 1.058 0.690 -4.610

**CP(C)[C@@H]1[C@H](N)NCN1CC(F)(F)C(C)(C)C, C11H24F2N3P**

Frequencies (harmonic, cm-1): 31, 41, 54, 81, 100, 110, 150, 166, 182, 194, 203, 226, 230, 247, 252, 267, 281, 290, 294, 295, 310, 338, 351, 363, 374, 394, 416, 427, 479, 505, 530, 621, 683, 688, 708, 717, 755, 771, 813, 835, 851, 862, 885, 910, 924, 945, 958, 962, 968, 968, 972, 1009, 1036, 1047, 1071, 1097, 1113, 1133, 1157, 1186, 1194, 1215, 1227, 1255, 1269, 1272, 1287, 1302, 1317, 1319, 1321, 1338, 1359, 1397, 1402, 1412, 1416, 1424, 1434, 1458, 1465, 1470, 1478, 1480, 1487, 1489, 1501, 1504, 1511, 1517, 1535, 1544, 1646, 2885, 2945, 2954, 3027, 3028, 3032, 3043, 3046, 3080, 3111, 3112, 3113, 3114, 3114, 3115, 3122, 3131, 3133, 3137, 3143, 3144, 3489, 3559, 3586
Zero-point energy: 934.5 kJ/mol
Entropy at 298.15 K (vibrations below 60 cm^-1 counted as 60): 594.7 J/(mol K)
Rotational constants (GHz): 0.649, 0.286, 0.250

41
C11H24F2N3P
C -4.118 0.242 0.477
P -2.411 0.839 0.123
C -2.690 1.170 -1.670
C -1.585 -0.825 0.066
C -1.775 -1.637 1.362
N -1.581 -0.896 2.598
N -0.733 -2.659 1.234
C 0.217 -2.203 0.231
N -0.123 -0.793 -0.001
C 0.394 -0.264 -1.242
C 1.898 -0.038 -1.278
F 2.534 -1.252 -1.279
F 2.130 0.488 -2.526
C 2.547 0.874 -0.230
C 2.635 0.173 1.126
C 1.726 2.156 -0.096
C 3.964 1.213 -0.698
H -4.227 -0.067 1.515
H -4.399 -0.590 -0.172
H -4.807 1.067 0.301
H -3.484 1.913 -1.743
H -1.807 1.588 -2.148
H -3.000 0.274 -2.210
H -2.005 -1.405 -0.778
H -2.763 -2.094 1.398
H -2.412 -0.383 2.861
H -0.831 -0.225 2.479
H -0.292 -2.762 2.137
H 1.246 -2.316 0.564
H 0.093 -2.769 -0.705
H -0.058 0.706 -1.430
H 0.162 -0.914 -2.100
H 1.650 -0.096 1.500
H 3.102 0.853 1.839
H 3.250 -0.723 1.065
H 1.591 2.642 -1.063
H 0.747 1.960 0.342
H 2.253 2.851 0.557
H 4.546 0.309 -0.873
H 4.461 1.794 0.079
H 3.954 1.800 -1.613

**C=CC/C(=N\O)[Si](C)(C)C, C7H15NOSi**

Frequencies (harmonic, cm-1): 25, 67, 94, 109, 128, 142, 160, 166, 186, 194, 203, 217, 287, 306, 313, 406, 434, 449, 574, 624, 642, 680, 704, 708, 765, 774, 807, 865, 866, 872, 904, 922, 932, 959, 1028, 1076, 1179, 1248, 1288, 1290, 1296, 1307, 1320, 1369, 1453, 1456, 1457, 1459, 1465, 1469, 1475, 1482, 1646, 1689, 3028, 3028, 3034, 3040, 3091, 3108, 3111, 3116, 3116, 3117, 3128, 3140, 3179, 3234, 3838
Zero-point energy: 545.8 kJ/mol
Entropy at 298.15 K (vibrations below 60 cm^-1 counted as 60): 492.4 J/(mol K)
Rotational constants (GHz): 1.317, 0.834, 0.635

25
C7H15NOSi
C 1.627 1.972 -2.104
C 2.020 1.062 -1.214
C 1.490 0.980 0.188
C 0.801 -0.345 0.433
N 1.441 -1.437 0.641
O 2.843 -1.242 0.620
Si -1.077 -0.500 0.442
C -1.559 -2.278 0.685
C -1.712 0.159 -1.185
C -1.721 0.561 1.839
H 0.891 2.725 -1.851
H 2.031 1.990 -3.106
H 2.753 0.314 -1.487
H 2.311 1.079 0.900
H 0.788 1.797 0.360
H 3.168 -2.124 0.813
H -1.140 -2.905 -0.101
H -2.644 -2.386 0.670
H -1.190 -2.654 1.640
H -1.394 -0.473 -2.015
H -1.341 1.167 -1.378
H -2.802 0.197 -1.185
H -1.341 0.215 2.801
H -2.811 0.521 1.875
H -1.433 1.606 1.720

**CC(=O)Cc1cc[nH]c1, C7H9NO**

Frequencies (harmonic, cm-1): 18, 49, 93, 110, 281, 312, 394, 474, 481, 546, 640, 646, 710, 727, 785, 806, 865, 876, 905, 976, 1024, 1033, 1082, 1090, 1158, 1172, 1257, 1277, 1301, 1335, 1393, 1427, 1467, 1472, 1477, 1484, 1528, 1616, 1770, 3041, 3047, 3110, 3117, 3165, 3246, 3261, 3275, 3697
Zero-point energy: 388.9 kJ/mol
Entropy at 298.15 K (vibrations below 60 cm^-1 counted as 60): 392.6 J/(mol K)
Rotational constants (GHz): 3.801, 0.978, 0.935

18
C7H9NO
C -1.957 0.879 0.940
C -1.113 -0.109 1.704
O -1.021 -0.073 2.911
C -0.376 -1.157 0.887
C 0.489 -0.548 -0.171
C 1.615 0.298 0.046
C 2.100 0.664 -1.184
N 1.314 0.077 -2.136
C 0.331 -0.661 -1.531
H -2.628 0.357 0.258
H -2.525 1.488 1.636
H -1.312 1.512 0.332
H 0.204 -1.761 1.583
H -1.123 -1.802 0.418
H 2.018 0.596 0.999
H 2.935 1.284 -1.457
H 1.443 0.164 -3.126
H -0.394 -1.209 -2.107